Computed length of the C=O bond by substituent (gas phase)

substituent: molecule, length of the C=O bond (Å)
- fluoro: O=C(O)CC(=O)CF, 1.206
- trifluoromethyl: O=C(O)CC(=O)CC(F)(F)F, 1.207
- methoxy: COCC(=O)CC(=O)O, 1.207
- nitro: O=C(O)CC(=O)C[N+](=O)[O-], 1.207
- diazomethyl: [N-]=[N+]=CCC(=O)CC(=O)O, 1.208
- 2-thienyl: O=C(O)CC(=O)Cc1cccs1, 1.208
- acetyl: CC(=O)CC(=O)CC(=O)O, 1.209
- carboxy: O=C(O)CC(=O)CC(=O)O, 1.209
- methylthio: CSCC(=O)CC(=O)O, 1.211
- vinyl: C=CCC(=O)CC(=O)O, 1.217
- ethyl: CCCC(=O)CC(=O)O, 1.218
- aminomethyl: NCCC(=O)CC(=O)O, 1.219

- nitro: C#CCC(=O)c1cccc([N+](=O)[O-])c1, 1.210
- chloro: C#CCC(=O)c1cccc(Cl)c1, 1.211
- carboxy: C#CCC(=O)c1cccc(C(=O)O)c1, 1.211
- ethynyl: C#CCC(=O)c1cccc(C#C)c1, 1.211
- mercapto: C#CCC(=O)c1cccc(S)c1, 1.211
- phenyl: C#CCC(=O)c1cccc(-c2ccccc2)c1, 1.211
- vinyl: C#CCC(=O)c1cccc(C=C)c1, 1.212
- isopropyl: C#CCC(=O)c1cccc(C(C)C)c1, 1.212
- benzyl: C#CCC(=O)c1cccc(Cc2ccccc2)c1, 1.212
- tert-butyl: C#CCC(=O)c1cccc(C(C)(C)C)c1, 1.212
- amino: C#CCC(=O)c1cccc(N)c1, 1.212
- methoxy: C#CCC(=O)c1cccc(OC)c1, 1.212